Conformers (calculated, gas phase, atoms numbered as in the SMILES, hydrogens last, machine-learned potential, ±0.4 kJ/mol)

COC/C=C\C(C)(C)C

conformer  shape                                                 ΔE (kJ/mol)
1          C1-O2-C3-C4 -72°; O2-C3-C4-C5 135°; C4-C5-C6-C7 177°  0.00
2          C1-O2-C3-C4 178°; O2-C3-C4-C5 152°; C4-C5-C6-C7 -72°  0.27
3          C1-O2-C3-C4 177°; O2-C3-C4-C5 139°; C4-C5-C6-C7 56°   0.66
4          C1-O2-C3-C4 -179°; O2-C3-C4-C5 179°; C4-C5-C6-C7 -1°  1.34
5          C1-O2-C3-C4 179°; O2-C3-C4-C5 78°; C4-C5-C6-C7 10°    2.07

COC/C=C/C=[N+]=[N-]

conformer  shape                                                  ΔE (kJ/mol)
1          C1-O2-C3-C4 -70°; O2-C3-C4-C5 119°; C4-C5-C6-N7 0°     0.00
2          C1-O2-C3-C4 -180°; O2-C3-C4-C5 0°; C4-C5-C6-N7 -180°   0.44
3          C1-O2-C3-C4 -180°; O2-C3-C4-C5 0°; C4-C5-C6-N7 -1°     0.64
4          C1-O2-C3-C4 177°; O2-C3-C4-C5 122°; C4-C5-C6-N7 -180°  0.87
5          C1-O2-C3-C4 -177°; O2-C3-C4-C5 -121°; C4-C5-C6-N7 0°   1.54

COC/C=C\CBr

conformer  shape                                                   ΔE (kJ/mol)
1          C1-O2-C3-C4 71°; O2-C3-C4-C5 -120°; C4-C5-C6-Br7 109°   0.00
2          C1-O2-C3-C4 -73°; O2-C3-C4-C5 -30°; C4-C5-C6-Br7 115°   1.56
3          C1-O2-C3-C4 -73°; O2-C3-C4-C5 119°; C4-C5-C6-Br7 107°   1.89
4          C1-O2-C3-C4 175°; O2-C3-C4-C5 124°; C4-C5-C6-Br7 100°   2.00
5          C1-O2-C3-C4 179°; O2-C3-C4-C5 146°; C4-C5-C6-Br7 -113°  2.87

COC/C=C/CC=O

conformer  shape                                                                   ΔE (kJ/mol)
1          C1-O2-C3-C4 -71°; O2-C3-C4-C5 120°; C4-C5-C6-C7 124°; C5-C6-C7-O8 1°    0.00
2          C1-O2-C3-C4 -179°; O2-C3-C4-C5 3°; C4-C5-C6-C7 113°; C5-C6-C7-O8 119°   1.18
3          C1-O2-C3-C4 71°; O2-C3-C4-C5 -122°; C4-C5-C6-C7 109°; C5-C6-C7-O8 116°  1.54
4          C1-O2-C3-C4 177°; O2-C3-C4-C5 126°; C4-C5-C6-C7 -125°; C5-C6-C7-O8 -3°  1.68
5          C1-O2-C3-C4 177°; O2-C3-C4-C5 126°; C4-C5-C6-C7 111°; C5-C6-C7-O8 116°  2.08